## Enthalpies of homolysis (calculated, gas phase, 298.15 K, ±0.03 eV)

### COP(=O)(OC)C1CCCC(S)C1

bond,radicals formed,enthalpy of homolysis (eV)
O-P,C[O] + CO[P](=O)C1CCCC(S)C1,4.731
C-H,[CH2]OP(=O)(OC)C1CCCC(S)C1 + [H],4.301
C-H,COP(=O)(OC)C1C[CH]CC(S)C1 + [H],4.299
C-H,COP(=O)(OC)C1CC[CH]C(S)C1 + [H],4.295
C-H,COP(=O)(OC)C1[CH]C(S)CCC1 + [H],4.255
C-H,COP(=O)(OC)C1[CH]CCC(S)C1 + [H],4.245
C-H,COP(=O)(OC)[C]1CCCC(S)C1 + [H],4.129
C-H,COP(=O)(OC)C1CCC[C](S)C1 + [H],4.038
C-P,CO[P](=O)OC + SC1C[CH]CCC1,3.903
C-O,[CH3] + COP([O])(=O)C1CCCC(S)C1,3.887
S-H,COP(=O)(OC)C1CCCC([S])C1 + [H],3.786
C-S,COP(=O)(OC)C1C[CH]CCC1 + [SH],3.243

### CC(C)(C)c1cc(-c2ccncc2)n[nH]1

bond,radicals formed,enthalpy of homolysis (eV)
C-C,CC(C)(C)c1c[c]n[nH]1 + [c]1ccncc1,5.383
C-H,CC(C)(C)c1[c]c(-c2ccncc2)n[nH]1 + [H],5.194
C-H,CC(C)(C)c1cc(-c2[c]cncc2)n[nH]1 + [H],4.892
C-C,C[C](C)C + [c]1cc(-c2ccncc2)n[nH]1,4.691
C-H,CC(C)(C)c1cc(-c2c[c]ncc2)n[nH]1 + [H],4.648
C-H,[CH2]C(C)(C)c1cc(-c2ccncc2)n[nH]1 + [H],4.425
N-H,CC(C)(C)C1=CC(c2ccncc2)=N[N]1 + [H],4.361
C-C,[CH3] + C[C](C)c1cc(-c2ccncc2)n[nH]1,3.296

### C#CC1CC1S(C)(=O)=O

bond,radicals formed,enthalpy of homolysis (eV)
C-C,[C]#C + CS(=O)(=O)C1[CH]C1,5.826
C-H,[C]#CC1CC1S(C)(=O)=O + [H],5.749
C-H,C#CC1[CH]C1S(C)(=O)=O + [H],4.822
C-H,C#CC1C[C]1S(C)(=O)=O + [H],4.772
C-H,C#CC1CC1S([CH2])(=O)=O + [H],4.534
C-H,C#C[C]1CC1S(C)(=O)=O + [H],4.321
C-S,C#CC1[CH]C1 + C[S](=O)=O,3.587
C-S,C#CC1CC1[S](=O)=O + [CH3],3.187

### c1ccc(Cc2ncc(C3CC3)cn2)cc1

bond,radicals formed,enthalpy of homolysis (eV)
C-C,[c]1cnc(Cc2ccccc2)nc1 + [CH]1CC1,4.966
C-H,[c]1ccccc1Cc1ncc(C2CC2)cn1 + [H],4.903
C-H,[c]1ccc(Cc2ncc(C3CC3)cn2)cc1 + [H],4.889
C-H,[c]1cccc(Cc2ncc(C3CC3)cn2)c1 + [H],4.874
C-H,[CH]1CC1c1cnc(Cc2ccccc2)nc1 + [H],4.702
C-H,[c]1nc(Cc2ccccc2)ncc1C1CC1 + [H],4.551
C-H,c1ccc(Cc2ncc([C]3CC3)cn2)cc1 + [H],4.255
C-C,[c]1ccccc1 + [CH2]c1ncc(C2CC2)cn1,4.019
C-C,[CH2]c1ccccc1 + [c]1ncc(C2CC2)cn1,3.911
C-H,[CH](c1ccccc1)c1ncc(C2CC2)cn1 + [H],3.559